## Conformers of CN(C)CNC(=O)CS, calculated (isolated molecules, atoms numbered as in the SMILES, hydrogens last, from a machine-learned potential, ±0.1 kcal/mol)

conformer: shape | energy above the lowest (kcal/mol)
1: C1-N2-C4-N5 63°; N2-C4-N5-C6 98°; C4-N5-C6-O7 2°; N5-C6-C8-S9 19°; C6-C8-S9-H21 70° | 0.00
2: C1-N2-C4-N5 167°; N2-C4-N5-C6 107°; C4-N5-C6-O7 4°; N5-C6-C8-S9 19°; C6-C8-S9-H21 71° | 0.78
3: C1-N2-C4-N5 -169°; N2-C4-N5-C6 -107°; C4-N5-C6-O7 -4°; N5-C6-C8-S9 13°; C6-C8-S9-H21 71° | 0.91
4: C1-N2-C4-N5 -70°; N2-C4-N5-C6 109°; C4-N5-C6-O7 11°; N5-C6-C8-S9 102°; C6-C8-S9-H21 56° | 1.63